Electron affinities of radicals, calculated (isolated molecules, 298.15 K, ±0.5 kcal/mol)

radical,anion,electron affinity (kcal/mol)
CC(C)(C)c1ccc(C([NH])=O)nc1,CC(C)(C)c1ccc(C([NH-])=O)nc1,66.5
CC([CH]C=O)C=[N+]=[N-],CC(C=[N+]=[N-])[CH-]C=O,49.0